Computed acidities (gas phase, 298.15 K, ±1.9 kJ/mol)

NCCC=CCC(N)=O:

ion formed	atom	deprotonation enthalpy (kJ/mol)
[NH-]C(=O)CC=CCCN	N	1492
NCCC=C[CH-]C(N)=O	C	1509

C#CCOCC(C)=O:

ion formed	atom	deprotonation enthalpy (kJ/mol)
C#CCO[CH-]C(C)=O	C	1512
C#CCOCC([CH2-])=O	C	1513
[C-]#CCOCC(C)=O	C	1533

O=CCC(=O)C=O:

ion formed	atom	deprotonation enthalpy (kJ/mol)
O=C[CH-]C(=O)C=O	C	1365